## Tautomeric equilibria (computed, isolated molecules, 298.15 K, ±0.018 eV)

{"tautomer_a": "O=C(O)COC(=O)CBr", "tautomer_b": "OC(O)=COC(O)=CBr", "delta_h_a_to_b_ev": 2.060, "delta_g_a_to_b_ev": 2.052, "b_at_equilibrium": "<1"}
{"tautomer_a": "O=C(O)COC(=O)CBr", "tautomer_b": "O=C(CBr)OC=C(O)O", "delta_h_a_to_b_ev": 1.095, "delta_g_a_to_b_ev": 1.117, "b_at_equilibrium": "<1"}
{"tautomer_a": "O=C(O)COC(=O)CBr", "tautomer_b": "O=C(O)COC(O)=CBr", "delta_h_a_to_b_ev": 1.057, "delta_g_a_to_b_ev": 1.065, "b_at_equilibrium": "<1"}